Vibrations, calculated (gas phase, harmonic)

CC(=O)c1ccc(SC[Si](C)(C)C)c(NCc2cnno2)c1, C15H21N3O2SSi:

Frequencies (harmonic, cm-1): 11, 31, 33, 40, 46, 48, 54, 96, 109, 128, 138, 143, 147, 159, 167, 175, 191, 202, 210, 216, 228, 236, 240, 276, 304, 337, 357, 363, 424, 454, 467, 515, 534, 541, 578, 588, 634, 639, 650, 653, 655, 661, 680, 688, 702, 710, 729, 743, 772, 774, 784, 803, 828, 836, 864, 872, 879, 890, 893, 969, 977, 981, 1020, 1037, 1047, 1068, 1106, 1111, 1122, 1127, 1164, 1184, 1239, 1251, 1269, 1285, 1287, 1288, 1295, 1320, 1336, 1380, 1389, 1394, 1420, 1438, 1451, 1455, 1458, 1458, 1467, 1471, 1474, 1475, 1478, 1487, 1497, 1545, 1612, 1624, 1642, 1740, 3024, 3025, 3029, 3029, 3034, 3048, 3084, 3102, 3108, 3109, 3111, 3113, 3119, 3120, 3121, 3167, 3190, 3212, 3228, 3287, 3595
Zero-point energy: 212.7 kcal/mol
Entropy at 298.15 K (vibrations below 60 cm^-1 counted as 60): 702.5 J/(mol K)
Rotational constants (GHz): 0.255, 0.220, 0.156

CC(=O)c1ccc(Sc2ncco2)cn1, C10H8N2O2S:

Frequencies (harmonic, cm-1): 11, 35, 41, 58, 111, 141, 164, 223, 248, 274, 293, 366, 406, 447, 474, 530, 544, 596, 610, 635, 640, 700, 751, 766, 796, 869, 870, 922, 941, 952, 971, 1004, 1036, 1046, 1090, 1111, 1126, 1130, 1145, 1158, 1207, 1258, 1313, 1321, 1354, 1390, 1408, 1465, 1474, 1498, 1537, 1577, 1602, 1622, 1757, 3058, 3131, 3172, 3186, 3201, 3223, 3277, 3312
Zero-point energy: 103.8 kcal/mol
Entropy at 298.15 K (vibrations below 60 cm^-1 counted as 60): 488.4 J/(mol K)
Rotational constants (GHz): 1.439, 0.256, 0.238